A distorted molecule, calculated forces (eV/Å, ±0.009) and positions (Å). Atoms in the order of the SMILES, hydrogens last

C[S@@](=O)[C@@H]1C=C1C#N

Energy above the relaxed shape: 0.532 eV

C1: force (-3.215, -1.058, -0.846); at (1.299, -1.552, -0.998)
S2: force (-0.211, -0.173, -0.136); at (1.182, 0.205, -0.641)
O3: force (0.065, 0.038, 0.056); at (0.428, 0.827, -1.755)
C4: force (0.011, 0.017, 0.055); at (-0.044, 0.007, 0.685)
C5: force (0.003, -0.020, -0.030); at (-1.481, 0.113, 0.294)
C6: force (0.003, 0.012, 0.011); at (-0.984, 1.139, 0.916)
C7: force (-0.007, 0.032, 0.019); at (-1.134, 2.421, 1.464)
N8: force (0.005, -0.026, -0.014); at (-1.231, 3.472, 1.943)
H9: force (3.632, 1.320, 0.972); at (0.113, -1.991, -1.323)
H10: force (-0.157, -0.074, -0.078); at (1.985, -1.663, -1.834)
H11: force (-0.135, -0.083, 0.005); at (1.690, -2.073, -0.125)
H12: force (-0.003, 0.012, -0.021); at (0.294, -0.621, 1.506)
H13: force (0.010, 0.003, 0.007); at (-2.317, -0.357, -0.187)